Proton affinities, calculated (isolated molecules, 298.15 K, machine-learned potential, ±0.5 kcal/mol)

CCOC(OC(F)(F)F)(B(O)O)C(=O)c1sncc1C(N)=O

ion formed: atom | proton affinity (kcal/mol)
- CCOC(OC(F)(F)F)(B(O)O)C(=O)c1sncc1C(N)=[OH+]: O | 212.9
- CCOC(OC(F)(F)F)(B(O)O)C(=O)c1s[nH+]cc1C(N)=O: N | 211.7
- CCOC(OC(F)(F)F)(B(O)O)C(=[OH+])c1sncc1C(N)=O: O | 198.2
- CC[OH+]C(OC(F)(F)F)(B(O)O)C(=O)c1sncc1C(N)=O: O | 195.9
- CCOC(OC(F)(F)F)(B(O)[OH2+])C(=O)c1sncc1C(N)=O: O | 195.0

N#CC=CC=C=O

- [NH+]#CC=CC=C=O: N | 197.6
- N#CC=CC=C=[OH+]: O | 155.3

O=P(O)(O)CC1CCC1

- OP(O)(=[OH+])CC1CCC1: O | 209.7
- O=P(O)([OH2+])CC1CCC1: O | 175.3

OCCNCCl

- OCC[NH2+]CCl: N | 214.3

CN(C)c1ccc(S(C)(=O)=O)nn1

- CN(C)c1ccc(S(C)(=O)=O)[nH+]n1: N | 224.4
- CN(C)c1ccc(S(C)(=O)=O)n[nH+]1: N | 223.9
- C[NH+](C)c1ccc(S(C)(=O)=O)nn1: N | 208.8
- CN(C)c1ccc(S(C)(=O)=[OH+])nn1: O | 207.2

COC1COC(NC(C)=O)C1

- COC1COC(NC(C)=[OH+])C1: O | 221.0